**Computed conformers (isolated molecules, atoms numbered as in the SMILES, hydrogens last, ±0.1 kcal/mol)**

CC(C)(C)CC(=O)/C=C\CC(N)=O:

conformer	shape	relative energy (kcal/mol)
1	C1-C2-C5-C6 -58°; C2-C5-C6-O7 -82°; C5-C6-C8-C9 159°; C8-C9-C10-C11 98°; C9-C10-C11-N12 -86°; hydrogen bond N12-H···O7 2.01 Å	0.00
2	C1-C2-C5-C6 -63°; C2-C5-C6-O7 83°; C5-C6-C8-C9 -156°; C8-C9-C10-C11 -99°; C9-C10-C11-N12 86°; hydrogen bond N12-H···O7 2.01 Å	0.00
3	C1-C2-C5-C6 -180°; C2-C5-C6-O7 90°; C5-C6-C8-C9 156°; C8-C9-C10-C11 99°; C9-C10-C11-N12 -88°; hydrogen bond N12-H···O7 2.02 Å	0.02
4	C1-C2-C5-C6 173°; C2-C5-C6-O7 -95°; C5-C6-C8-C9 -155°; C8-C9-C10-C11 -100°; C9-C10-C11-N12 85°; hydrogen bond N12-H···O7 2.01 Å	0.04
5	C1-C2-C5-C6 -180°; C2-C5-C6-O7 -2°; C5-C6-C8-C9 -155°; C8-C9-C10-C11 -99°; C9-C10-C11-N12 86°; hydrogen bond N12-H···O7 2.03 Å	0.21

CC(C)[C@]12CCCC[C@H]1[C@@H](C(C)(C)C)CN2:

conformer	shape	relative energy (kcal/mol)
1	C1-C2-C4-C5 76°; C9-C10-C11-C12 69°; C2 on C4 equatorial; N16 on C4 axial; C10 on C9 equatorial	0.00
2	C1-C2-C4-C5 -56°; C9-C10-C11-C12 -171°	1.69
3	C1-C2-C4-C5 -145°; C9-C10-C11-C12 70°; C2 on C4 equatorial; N16 on C4 axial; C10 on C9 equatorial	2.49
4	C1-C2-C4-C5 58°; C9-C10-C11-C12 75°	3.52

CC(C)[C@]12CCCC[C@@H]1[C@H](C(C)(C)C)CN2:

conformer	shape	relative energy (kcal/mol)
1	C1-C2-C4-C5 -72°; C9-C10-C11-C12 65°; C2 on C4 axial; N16 on C4 equatorial; C10 on C9 equatorial	0.00
2	C1-C2-C4-C5 -78°; C9-C10-C11-C12 65°; C2 on C4 axial; N16 on C4 equatorial; C10 on C9 equatorial	0.25
3	C1-C2-C4-C5 -178°; C9-C10-C11-C12 66°; C2 on C4 axial; N16 on C4 equatorial; C10 on C9 equatorial	2.53
4	C1-C2-C4-C5 -68°; C9-C10-C11-C12 -178°	2.59

CCOc1ccccc1[C@H](C#N)N[C@@H](C)C1CCCCCC1:

conformer	shape	relative energy (kcal/mol)
1	C1-C2-O3-C4 179°; C2-O3-C4-C5 2°; C8-C9-C10-C11 28°; C9-C10-N13-C14 -179°; C10-N13-C14-C15 59°	0.00
2	C1-C2-O3-C4 -178°; C2-O3-C4-C5 -2°; C8-C9-C10-C11 46°; C9-C10-N13-C14 -67°; C10-N13-C14-C15 153°	0.45
3	C1-C2-O3-C4 -171°; C2-O3-C4-C5 -12°; C8-C9-C10-C11 121°; C9-C10-N13-C14 -172°; C10-N13-C14-C15 81°	1.23
4	C1-C2-O3-C4 -78°; C2-O3-C4-C5 -4°; C8-C9-C10-C11 15°; C9-C10-N13-C14 44°; C10-N13-C14-C15 71°	1.72
5	C1-C2-O3-C4 172°; C2-O3-C4-C5 13°; C8-C9-C10-C11 -119°; C9-C10-N13-C14 -58°; C10-N13-C14-C15 158°	2.81

CC(=N)OC[N+](=O)[O-]:

conformer	shape	relative energy (kcal/mol)
1	C1-C2-O4-C5 175°; C2-O4-C5-N6 -78°; O4-C5-N6-O7 -2°	0.00
2	C1-C2-O4-C5 -180°; C2-O4-C5-N6 -177°; O4-C5-N6-O7 88°	4.15
3	C1-C2-O4-C5 178°; C2-O4-C5-N6 78°; O4-C5-N6-O7 -175°	4.82
4	C1-C2-O4-C5 -179°; C2-O4-C5-N6 180°; O4-C5-N6-O7 -90°	8.97

CO/C(=N/[C@]1(CC(N)=O)O[C@H](Br)[C@@H]1C(F)F)c1ncn[nH]1:

conformer	shape	relative energy (kcal/mol)
1	C1-O2-C3-N4 -3°; C3-N4-C5-C6 84°; N4-C5-C6-C7 -164°; C5-C6-C7-N8 98°; C6-C7-N8-H27 -168°; hydrogen bond N8-H···N18 2.24 Å	0.00
2	C1-O2-C3-N4 -3°; C3-N4-C5-C6 119°; N4-C5-C6-C7 -54°; C5-C6-C7-N8 136°; C6-C7-N8-H27 -180°; hydrogen bond N21-H···O9 1.87 Å	3.06
3	C1-O2-C3-N4 -4°; C3-N4-C5-C6 -62°; N4-C5-C6-C7 -44°; C5-C6-C7-N8 -68°; C6-C7-N8-H27 19°; hydrogen bond N8-H···O10 2.18 Å	5.62
4	C1-O2-C3-N4 -1°; C3-N4-C5-C6 -62°; N4-C5-C6-C7 -43°; C5-C6-C7-N8 -67°; C6-C7-N8-H27 18°; hydrogen bond N8-H···O10 2.19 Å	5.69